Reaction enthalpies from bond strengths, computed (isolated molecules, 298.15 K, bond dissociation enthalpies in kJ/mol, machine-learned potential, ±2 kJ/mol)

F[SiH2]COc1ccccc1 + methane, C → CC[SiH2]F + phenol, Oc1ccccc1; broken C-O in F[SiH2]COc1ccccc1 248.6, C-H in methane, C 438.0; formed C-C in CC[SiH2]F 362.9, O-H in phenol, Oc1ccccc1 366.6; ΔH 686.6 - 729.5 = -42.9 kJ/mol